Computed bonds broken and formed (gas phase, 298.15 K, bond dissociation enthalpies in kJ/mol, ±2 kJ/mol)

FC(F)C1NCCCN1 + chlorine (ClCl) -> FC(F)(Cl)C1NCCCN1 + hydrogen chloride (Cl); broken C-H in FC(F)C1NCCCN1 432, Cl-Cl in chlorine (ClCl) 242; formed C-Cl in FC(F)(Cl)C1NCCCN1 366, H-Cl in hydrogen chloride (Cl) 431; ΔH 674 - 797 = -123 kJ/mol

FC(F)CSc1cnc2c(c1)SCCC2 + hydrogen chloride (Cl) -> FC(F)CSc1cc2c(nc1Cl)CCCS2 + hydrogen ([H][H]); broken C-H in FC(F)CSc1cnc2c(c1)SCCC2 448, Cl-H in hydrogen chloride (Cl) 431; formed C-Cl in FC(F)CSc1cc2c(nc1Cl)CCCS2 386, H-H in hydrogen ([H][H]) 435; ΔH 879 - 821 = 58 kJ/mol

FC(F)Cc1nnn[nH]1 + chlorine (ClCl) -> hydrogen chloride (Cl) + FC(F)(Cl)Cc1nnn[nH]1; broken H-C in FC(F)Cc1nnn[nH]1 430, Cl-Cl in chlorine (ClCl) 242; formed H-Cl in hydrogen chloride (Cl) 431, C-Cl in FC(F)(Cl)Cc1nnn[nH]1 360; ΔH 672 - 791 = -119 kJ/mol